Electron affinities of radicals, computed (isolated molecules, 298.15 K, from a machine-learned potential, ±2 kJ/mol)

radical,anion,electron affinity (kJ/mol)
CC(C)CC(=O)[CH]F,CC(C)CC(=O)[CH-]F,176.3
CC(C)[CH]C(=O)CF,CC(C)[CH-]C(=O)CF,193.9
CC(C)CC(=O)[CH]CO,CC(C)CC(=O)[CH-]CO,208.9
CC(C)[CH]C(=O)CCO,CC(C)[CH-]C(=O)CCO,212.6